## Vibrations (computed, isolated molecules, harmonic)

### C=C[C@H](N/C=C\[Si](C)(C)C)C(C)(C)C, C12H25NSi

Vibrational wavenumbers, cm⁻¹: 26, 36, 48, 72, 78, 101, 135, 150, 162, 168, 174, 194, 215, 218, 220, 248, 249, 265, 291, 306, 322, 345, 366, 384, 405, 444, 502, 521, 584, 613, 624, 674, 689, 692, 699, 716, 724, 769, 790, 804, 858, 861, 879, 918, 947, 949, 955, 962, 982, 988, 1022, 1030, 1054, 1058, 1112, 1201, 1212, 1257, 1282, 1286, 1287, 1294, 1303, 1321, 1333, 1346, 1400, 1401, 1405, 1428, 1452, 1456, 1459, 1460, 1465, 1470, 1476, 1486, 1489, 1495, 1498, 1510, 1519, 1528, 1653, 1688, 3006, 3020, 3022, 3026, 3026, 3026, 3031, 3094, 3097, 3098, 3102, 3102, 3108, 3108, 3109, 3111, 3111, 3115, 3125, 3136, 3151, 3158, 3167, 3243, 3587
Zero-point energy: 905.2 kJ/mol
Entropy at 298.15 K (vibrations below 60 cm^-1 counted as 60): 594.1 J/(mol K)
Rotational constants (GHz): 1.038, 0.314, 0.290

### C=C[C@H](N/C=C/[Si](C)(C)C)C(C)C, C11H23NSi

Vibrational wavenumbers, cm⁻¹: 24, 34, 57, 78, 85, 96, 142, 154, 173, 178, 186, 187, 203, 207, 216, 236, 273, 287, 310, 325, 350, 371, 399, 413, 446, 568, 617, 642, 672, 676, 696, 698, 751, 754, 803, 812, 857, 862, 873, 895, 911, 936, 948, 973, 985, 998, 1019, 1031, 1108, 1153, 1174, 1202, 1241, 1261, 1282, 1283, 1290, 1291, 1321, 1354, 1367, 1371, 1385, 1409, 1426, 1440, 1458, 1460, 1462, 1470, 1471, 1479, 1494, 1498, 1508, 1520, 1523, 1660, 1693, 2953, 3013, 3023, 3023, 3025, 3031, 3034, 3103, 3103, 3105, 3107, 3108, 3109, 3110, 3111, 3116, 3130, 3130, 3150, 3153, 3165, 3246, 3653
Zero-point energy: 832.4 kJ/mol
Entropy at 298.15 K (vibrations below 60 cm^-1 counted as 60): 576.7 J/(mol K)
Rotational constants (GHz): 1.197, 0.296, 0.273

### C=C[C@H](N/C=C\[Si](C)(C)C)C(C)C, C11H23NSi

Vibrational wavenumbers, cm⁻¹: 10, 29, 58, 79, 82, 107, 159, 160, 165, 180, 193, 205, 219, 222, 235, 254, 258, 270, 305, 312, 353, 398, 442, 541, 545, 586, 614, 647, 674, 691, 695, 700, 711, 729, 780, 785, 859, 860, 861, 878, 924, 938, 943, 980, 989, 1011, 1025, 1027, 1072, 1132, 1143, 1207, 1230, 1282, 1282, 1285, 1292, 1295, 1320, 1344, 1368, 1379, 1404, 1413, 1422, 1451, 1458, 1460, 1465, 1470, 1478, 1483, 1487, 1494, 1503, 1513, 1522, 1662, 1690, 3011, 3014, 3023, 3024, 3027, 3030, 3034, 3094, 3101, 3102, 3105, 3107, 3108, 3108, 3112, 3115, 3118, 3119, 3136, 3143, 3152, 3240, 3607
Zero-point energy: 833.3 kJ/mol
Entropy at 298.15 K (vibrations below 60 cm^-1 counted as 60): 568.5 J/(mol K)
Rotational constants (GHz): 1.080, 0.358, 0.331

### C=C[C@H](N/C=C\[Si](C)(C)C)C(N)=O, C9H18N2OSi

Vibrational wavenumbers, cm⁻¹: 26, 30, 48, 60, 85, 104, 134, 148, 161, 166, 173, 188, 218, 221, 246, 255, 282, 320, 361, 415, 436, 450, 552, 575, 609, 633, 662, 680, 697, 701, 704, 712, 728, 753, 778, 801, 861, 867, 880, 909, 954, 969, 990, 1026, 1088, 1112, 1150, 1213, 1271, 1286, 1291, 1298, 1304, 1309, 1329, 1378, 1403, 1455, 1458, 1460, 1461, 1466, 1471, 1477, 1483, 1623, 1657, 1687, 1766, 2956, 3021, 3024, 3026, 3100, 3106, 3108, 3110, 3110, 3111, 3133, 3142, 3155, 3166, 3239, 3545, 3603, 3742
Zero-point energy: 681.0 kJ/mol
Entropy at 298.15 K (vibrations below 60 cm^-1 counted as 60): 562.4 J/(mol K)
Rotational constants (GHz): 1.239, 0.341, 0.295